## Bond dissociation enthalpy by substituent, calculated (gas phase, 298.15 K, ±2 kJ/mol)

| substituent | molecule | product | bond dissociation enthalpy (kJ/mol) |
| --- | --- | --- | --- |
| formyl | NC(CCl)CC=O | NC([CH]C=O)CCl + [H] | 393.3 |
| acetyl | CC(=O)CC(N)CCl | CC(=O)[CH]C(N)CCl + [H] | 395.8 |
| cyclopropyl | NC(CCl)CC1CC1 | NC([CH]C1CC1)CCl + [H] | 406.0 |
| tert-butyl | CC(C)(C)CC(N)CCl | CC(C)(C)[CH]C(N)CCl + [H] | 413.7 |
| benzyl | NC(CCl)CCc1ccccc1 | NC([CH]Cc1ccccc1)CCl + [H] | 415.6 |

| substituent | molecule | product | bond dissociation enthalpy (kJ/mol) |
| --- | --- | --- | --- |
| allyl | C=CCCC(=O)OC(=O)CNC(C)=O | C=CCCC([O])=O + CC(=O)NC[C]=O | 382.0 |
| trifluoromethyl | CC(=O)NCC(=O)OC(=O)CC(F)(F)F | CC(=O)NC[C]=O + [O]C(=O)CC(F)(F)F | 387.0 |
| carbamoyl | CC(=O)NCC(=O)OC(=O)CC(N)=O | CC(=O)NC[C]=O + NC(=O)CC([O])=O | 388.8 |
| oxiranyl | CC(=O)NCC(=O)OC(=O)CC1CO1 | CC(=O)NC[C]=O + [O]C(=O)CC1CO1 | 390.5 |
| 4-chlorophenyl | CC(=O)NCC(=O)OC(=O)Cc1ccc(Cl)cc1 | CC(=O)NC[C]=O + [O]C(=O)Cc1ccc(Cl)cc1 | 391.8 |

| substituent | molecule | product | bond dissociation enthalpy (kJ/mol) |
| --- | --- | --- | --- |
| vinyl | C=CCN(C)C(=O)CC=O | C=C[CH]N(C)C(=O)CC=O + [H] | 349.2 |
| cyclopropyl | CN(CC1CC1)C(=O)CC=O | CN([CH]C1CC1)C(=O)CC=O + [H] | 384.9 |
| acetamido | CC(=O)NCN(C)C(=O)CC=O | CC(=O)N[CH]N(C)C(=O)CC=O + [H] | 389.5 |
| hydroxymethyl | CN(CCO)C(=O)CC=O | CN([CH]CO)C(=O)CC=O + [H] | 397.1 |
| fluoro | CN(CF)C(=O)CC=O | CN([CH]F)C(=O)CC=O + [H] | 415.7 |